Calculated reaction enthalpies from bond strengths (isolated molecules, 298.15 K, bond dissociation enthalpies in kJ/mol, ±2 kJ/mol):

C=Cc1cccnc1-c1ccccc1 + water (O) → C=Cc1cccnc1O + benzene (c1ccccc1): ΔH 14 kJ/mol
  broken: C-C in C=Cc1cccnc1-c1ccccc1 465, O-H in water (O) 496
  formed: C-O in C=Cc1cccnc1O 476, C-H in benzene (c1ccccc1) 471

C=Cc1cccnc1C(=O)O + chloromethane (CCl) → acetic acid (CC(=O)O) + C=Cc1cccnc1Cl: ΔH -8 kJ/mol
  broken: C-C in C=Cc1cccnc1C(=O)O 416, C-Cl in chloromethane (CCl) 350
  formed: C-C in acetic acid (CC(=O)O) 392, C-Cl in C=Cc1cccnc1Cl 382

C=Cc1cccnc1C(=O)OC + bromine (BrBr) → COC(=O)c1ncccc1Br + C=CBr: ΔH 9 kJ/mol
  broken: C-C in C=Cc1cccnc1C(=O)OC 481, Br-Br in bromine (BrBr) 192
  formed: C-Br in COC(=O)c1ncccc1Br 330, C-Br in C=CBr 334

C=Cc1cccnc1C(C)C + water (O) → vinyl alcohol (C=CO) + 2-isopropylpyridine (CC(C)c1ccccn1): ΔH 42 kJ/mol
  broken: C-C in C=Cc1cccnc1C(C)C 477, O-H in water (O) 496
  formed: C-O in vinyl alcohol (C=CO) 459, C-H in 2-isopropylpyridine (CC(C)c1ccccn1) 472

C=Cc1cccnc1CO + chlorine (ClCl) → hydrogen chloride (Cl) + C=Cc1cccnc1C(O)Cl: ΔH -140 kJ/mol
  broken: H-C in C=Cc1cccnc1CO 333, Cl-Cl in chlorine (ClCl) 242
  formed: H-Cl in hydrogen chloride (Cl) 431, C-Cl in C=Cc1cccnc1C(O)Cl 284

C=Cc1cccnc1O + hydrogen peroxide (OO) → water (O) + C=Cc1cccnc1OO: ΔH -14 kJ/mol
  broken: H-O in C=Cc1cccnc1O 390, O-O in hydrogen peroxide (OO) 210
  formed: H-O in water (O) 496, O-O in C=Cc1cccnc1OO 118